Computed reaction thermochemistry (gas phase, 298.15 K, ±0.019 to 0.06 eV)

reaction	type	ΔH (eV)	Gibbs energy of reaction (eV)
CS(=O)(=O)CNCS + ClCl -> CS(=O)(=O)C(Cl)NCS + Cl	chlorination of a saturated carbon	-1.181	-1.168
CS(=O)(=O)CNCS + ClCl -> CS(=O)(=O)CNC(S)Cl + Cl	chlorination of a saturated carbon	-1.289	-1.266
O=C(Nc1nnsn1)NC1CNc2cc3ccccc3cc2C1 + ClCl -> O=C(Nc1nnsn1)NC1CNc2cc3cccc(Cl)c3cc2C1 + Cl	chlorination of the aromatic ring	-1.285	-1.260
O=C(Nc1nnsn1)NC1CNc2cc3ccccc3cc2C1 + ClCl -> O=C(Nc1nnsn1)NC1Cc2cc3ccccc3cc2NC1Cl + Cl	chlorination of a saturated carbon	-1.465	-1.456
O=C(Nc1nnsn1)NC1CNc2cc3ccccc3cc2C1 + ClCl -> O=C(Nc1nnsn1)NC1(Cl)CNc2cc3ccccc3cc2C1 + Cl	chlorination of a saturated carbon	-1.246	-1.224
O=C(Nc1nnsn1)NC1CNc2cc3ccccc3cc2C1 + O[N+](=O)[O-] -> O=C(Nc1nnsn1)NC1CNc2cc3cc([N+](=O)[O-])ccc3cc2C1 + O	nitration of the aromatic ring with nitric acid	-1.296	-1.257
O=C(Nc1nnsn1)NC1CNc2cc3ccccc3cc2C1 + O -> Nc1nnsn1 + O=C(O)NC1CNc2cc3ccccc3cc2C1	hydrolysis of the C(=O)-N bond	0.070	-0.057
O=C(Nc1nnsn1)NC1CNc2cc3ccccc3cc2C1 + O -> NC1CNc2cc3ccccc3cc2C1 + O=C(O)Nc1nnsn1	hydrolysis of the C(=O)-N bond	0.494	0.367
O=C(Nc1nnsn1)NC1CNc2cc3ccccc3cc2C1 + ClCl -> O=C(Nc1nnsn1)NC1CNc2cc3ccccc3c(Cl)c2C1 + Cl	chlorination of the aromatic ring	-1.198	-1.190
O=C(Nc1nnsn1)NC1CNc2cc3ccccc3cc2C1 + O[N+](=O)[O-] -> O=C(Nc1nnsn1)NC1CNc2cc3cccc([N+](=O)[O-])c3cc2C1 + O	nitration of the aromatic ring with nitric acid	-1.206	-1.142
COC(=O)c1cccc(NC(=O)CC2CC2)c1 + ClCl -> COC(=O)c1cccc(NC(=O)CC2CC2)c1Cl + Cl	chlorination of the aromatic ring	-1.080	-1.038
COC(=O)c1cccc(NC(=O)CC2CC2)c1 + O -> COC(=O)c1cccc(N)c1 + O=C(O)CC1CC1	hydrolysis of the C(=O)-N bond	0.130	0.032
COC(=O)c1cccc(NC(=O)CC2CC2)c1 + [H][H] -> COC(=O)c1cccc(NC(=O)CC(C)C)c1	opening of the three-membered ring with hydrogen	-1.624	-1.276
COC(=O)c1cccc(NC(=O)CC2CC2)c1 + O[N+](=O)[O-] -> COC(=O)c1cccc(NC(=O)CC2CC2)c1[N+](=O)[O-] + O	nitration of the aromatic ring with nitric acid	-0.964	-0.872
COC(=O)c1cccc(NC(=O)CC2CC2)c1 + C -> CCC1CC1 + COC(=O)c1cccc(NC=O)c1	exchange of groups with methane	0.418	0.310
COC(=O)c1cccc(NC(=O)CC2CC2)c1 + O -> CO + O=C(CC1CC1)Nc1cccc(C(=O)O)c1	hydrolysis of the C(=O)-O bond	0.256	0.201
COC(=O)c1cccc(NC(=O)CC2CC2)c1 + C -> COC=O + Cc1cccc(NC(=O)CC2CC2)c1	exchange of groups with methane	0.444	0.312
COC(=O)c1cccc(NC(=O)CC2CC2)c1 + ClCl -> O=C(CC1CC1)Nc1cccc(C(=O)OCCl)c1 + Cl	chlorination of a saturated carbon	-1.220	-1.178
NC(=O)c1ccc(C2CC2)[nH]1 + C -> Cc1ccc(C2CC2)[nH]1 + NC=O	exchange of groups with methane	0.562	0.452
NC(=O)c1ccc(C2CC2)[nH]1 + O -> N + O=C(O)c1ccc(C2CC2)[nH]1	hydrolysis of the C(=O)-N bond	0.043	0.071
NC(=O)c1ccc(C2CC2)[nH]1 + O[N+](=O)[O-] -> NC(=O)c1[nH]c(C2CC2)cc1[N+](=O)[O-] + O	nitration of the aromatic ring with nitric acid	-1.379	-1.274
NC(=O)c1ccc(C2CC2)[nH]1 + ClCl -> NC(=O)c1ccc(C2CC2Cl)[nH]1 + Cl	chlorination of a saturated carbon	-1.216	-1.182
NC(=O)c1ccc(C2CC2)[nH]1 + ClCl -> NC(=O)c1[nH]c(C2CC2)cc1Cl + Cl	chlorination of the aromatic ring	-1.239	-1.204
NC(=O)c1ccc(C2CC2)[nH]1 + O[N+](=O)[O-] -> NC(=O)c1cc([N+](=O)[O-])c(C2CC2)[nH]1 + O	nitration of the aromatic ring with nitric acid	-1.338	-1.293
NC(=O)c1ccc(C2CC2)[nH]1 + ClCl -> NC(=O)c1cc(Cl)c(C2CC2)[nH]1 + Cl	chlorination of the aromatic ring	-1.195	-1.199
NC(=O)c1ccc(C2CC2)[nH]1 + ClCl -> NC(=O)c1ccc(C2(Cl)CC2)[nH]1 + Cl	chlorination of a saturated carbon	-1.238	-1.193
NC(O)C(=O)OCCO -> C=COC(=O)C(N)O + O	loss of water	0.425	-0.068
NC(O)C(=O)OCCO -> NC(O)C(=O)OCC=O + [H][H]	loss of hydrogen from the alcohol	0.907	0.524
NC(O)C(=O)OCCO + C -> CCOC(=O)C(N)O + CO	exchange of groups with methane	0.247	0.150
NC(O)C(=O)OCCO + O -> NC(O)C(=O)O + OCCO	hydrolysis of the C(=O)-O bond	0.137	0.098
NC(O)C(=O)OCCO -> NC(=O)C(=O)OCCO + [H][H]	loss of hydrogen from the alcohol	0.189	-0.194
NC(O)C(=O)OCCO + ClCl -> NC(O)C(=O)OCC(O)Cl + Cl	chlorination of a saturated carbon	-1.357	-1.329
NC(O)C(=O)OCCO + C -> CC(=O)OCCO + NCO	exchange of groups with methane	0.179	0.069
NC(O)C(=O)OCCO + ClCl -> NC(O)C(=O)OC(Cl)CO + Cl	chlorination of a saturated carbon	-1.202	-1.183
CC(C)c1cc(CO)cc(S(C)(=O)=O)c1 + ClCl -> CC(C)c1cc(S(C)(=O)=O)cc(CO)c1Cl + Cl	chlorination of the aromatic ring	-1.252	-1.204
CC(C)c1cc(CO)cc(S(C)(=O)=O)c1 -> CC(C)c1cc(C=O)cc(S(C)(=O)=O)c1 + [H][H]	loss of hydrogen from the alcohol	0.635	0.272
CC(C)c1cc(CO)cc(S(C)(=O)=O)c1 + O[N+](=O)[O-] -> CC(C)c1cc(CO)c([N+](=O)[O-])c(S(C)(=O)=O)c1 + O	nitration of the aromatic ring with nitric acid	-1.054	-0.943
CC(C)c1cc(CO)cc(S(C)(=O)=O)c1 + C -> CC + CCc1cc(CO)cc(S(C)(=O)=O)c1	exchange of groups with methane	0.184	0.130
CC(C)c1cc(CO)cc(S(C)(=O)=O)c1 + ClCl -> CC(C)(Cl)c1cc(CO)cc(S(C)(=O)=O)c1 + Cl	chlorination of a saturated carbon	-1.333	-1.274
CC(C)c1cc(CO)cc(S(C)(=O)=O)c1 + ClCl -> CC(C)c1cc(CO)cc(S(=O)(=O)CCl)c1 + Cl	chlorination of a saturated carbon	-1.008	-0.971
CC(C)c1cc(CO)cc(S(C)(=O)=O)c1 + ClCl -> CC(C)c1cc(CO)cc(S(C)(=O)=O)c1Cl + Cl	chlorination of the aromatic ring	-1.080	-1.029
CC(C)c1cc(CO)cc(S(C)(=O)=O)c1 + O[N+](=O)[O-] -> CC(C)c1cc(CO)cc(S(C)(=O)=O)c1[N+](=O)[O-] + O	nitration of the aromatic ring with nitric acid	-0.988	-0.908
C#CCOC(=O)C(O)C(C)=O + [H][H] -> C#CCOC(=O)C(O)C(C)O	hydrogenation of the C=O bond	-0.766	-0.355
C#CCOC(=O)C(O)C(C)=O + O -> C#CCOC(=O)C(O)C(C)(O)O	hydration of the carbonyl group	-0.331	0.200
C#CCOC(=O)C(O)C(C)=O + C -> C#CCOC=O + CC(=O)C(C)O	exchange of groups with methane	0.217	0.119
C#CCOC(=O)C(O)C(C)=O + [H][H] -> C=CCOC(=O)C(O)C(C)=O	hydrogenation of the C#C bond to C=C	-1.879	-1.484
C#CCOC(=O)C(O)C(C)=O + CO -> C#CCOC(=O)C(O)C(C)(O)OC	addition of methanol to the carbonyl group	-0.518	0.087
C#CCOC(=O)C(O)C(C)=O + C#N -> C#CCOC(=O)C(O)C(C)(O)C#N	addition of hydrogen cyanide to the carbonyl group	-0.559	-0.033
C#CCOC(=O)C(O)C(C)=O + C -> C#C + CCOC(=O)C(O)C(C)=O	exchange of groups with methane	0.087	0.083
C#CCOC(=O)C(O)C(C)=O + ClCl -> C#CCOC(=O)C(O)(Cl)C(C)=O + Cl	chlorination of a saturated carbon	-1.225	-1.191
CS(=O)CC(N)c1ccc(N)cc1 + ClCl -> CS(=O)CC(N)(Cl)c1ccc(N)cc1 + Cl	chlorination of a saturated carbon	-1.398	-1.358
CS(=O)CC(N)c1ccc(N)cc1 + C -> CC(N)c1ccc(N)cc1 + CS(C)=O	exchange of groups with methane	0.210	0.095
CS(=O)CC(N)c1ccc(N)cc1 + ClCl -> CS(=O)CC(N)c1ccc(N)cc1Cl + Cl	chlorination of the aromatic ring	-1.240	-1.188
CS(=O)CC(N)c1ccc(N)cc1 + C -> CS(=O)CCN + Cc1ccc(N)cc1	exchange of groups with methane	0.283	0.141
CS(=O)CC(N)c1ccc(N)cc1 + ClCl -> CS(=O)CC(N)c1ccc(N)c(Cl)c1 + Cl	chlorination of the aromatic ring	-1.302	-1.258
CS(=O)CC(N)c1ccc(N)cc1 + ClCl -> CS(=O)C(Cl)C(N)c1ccc(N)cc1 + Cl	chlorination of a saturated carbon	-1.189	-1.137
CS(=O)CC(N)c1ccc(N)cc1 + O[N+](=O)[O-] -> CS(=O)CC(N)c1ccc(N)c([N+](=O)[O-])c1 + O	nitration of the aromatic ring with nitric acid	-1.394	-1.308
CS(=O)CC(N)c1ccc(N)cc1 + O[N+](=O)[O-] -> CS(=O)CC(N)c1ccc(N)cc1[N+](=O)[O-] + O	nitration of the aromatic ring with nitric acid	-1.144	-1.049
[C-]#[N+]CC1CC1 + ClCl -> [C-]#[N+]CC1CC1Cl + Cl	chlorination of a saturated carbon	-1.161	-1.155
[C-]#[N+]CC1CC1 + C -> CC1CC1 + [C-]#[N+]C	exchange of groups with methane	0.175	0.118
[C-]#[N+]CC1CC1 -> N#CCC1CC1	rearrangement of the isocyanide to the nitrile	-0.988	-0.981
[C-]#[N+]CC1CC1 + ClCl -> [C-]#[N+]C(Cl)C1CC1 + Cl	chlorination of a saturated carbon	-1.143	-1.123
[C-]#[N+]CC1CC1 + [H][H] -> [C-]#[N+]CCCC	opening of the three-membered ring with hydrogen	-1.599	-1.274
[C-]#[N+]CC1CC1 + [H][H] -> [C-]#[N+]CC(C)C	opening of the three-membered ring with hydrogen	-1.684	-1.343
Sc1cc(Cl)n[nH]1 + O[N+](=O)[O-] -> O=[N+]([O-])c1c(Cl)n[nH]c1S + O	nitration of the aromatic ring with nitric acid	-1.067	-0.988
CC(C)C1CNCC1F + C -> CC1CNCC1F + CCC	exchange of groups with methane	0.197	0.090
CC(C)C1CNCC1F + ClCl -> CC(C)C1CNCC1(F)Cl + Cl	chlorination of a saturated carbon	-1.356	-1.317
CC(C)C1CNCC1F + ClCl -> CC(C)C1(Cl)CNCC1F + Cl	chlorination of a saturated carbon	-1.415	-1.375
CC(C)C1CNCC1F + C -> CC + CCC1CNCC1F	exchange of groups with methane	0.200	0.124